Reaction energies (computed, isolated molecules, 298.15 K, ±0.03 eV)

reaction                                                                                                          type                               reaction enthalpy (eV)  Gibbs energy of reaction (eV)
O=[N+]([O-])C=Cc1cccc([SiH3])c1 + chlorine (ClCl) ⇌ O=[N+]([O-])C=Cc1ccc(Cl)c([SiH3])c1 + hydrogen chloride (Cl)  chlorination of the aromatic ring  -1.313                  -1.263